## Calculated conformers (isolated molecules, atoms numbered as in the SMILES, hydrogens last, ±0.1 kcal/mol)

### N[C@H]1C[C@@H]2CC[C@H]2C[C@H](C(=O)O)O1

conformer: shape | relative energy (kcal/mol)
- 1: H14-N1-C2-C3 -178°; C8-C9-C10-O11 14°; C9-C10-O12-H28 -177° | 0.00
- 2: H14-N1-C2-C3 160°; C8-C9-C10-O11 55°; C9-C10-O12-H28 1°; hydrogen bond O12-H···O13 1.87 Å | 0.51
- 3: H14-N1-C2-C3 176°; C8-C9-C10-O11 47°; C9-C10-O12-H28 4°; hydrogen bond O12-H···O13 1.84 Å | 1.57
- 4: H14-N1-C2-C3 -53°; C8-C9-C10-O11 31°; C9-C10-O12-H28 12°; hydrogen bond O12-H···N1 2.10 Å; hydrogen bond O12-H···O13 2.16 Å | 1.88
- 5: H14-N1-C2-C3 -170°; C8-C9-C10-O11 5°; C9-C10-O12-H28 -179° | 2.21

### c1cc(NC[C@]23CCc4nnncc4[C@H]2CC3)c[nH]1

- 1: C2-C3-N4-C5 -170°; C3-N4-C5-C6 -96°; N4-C5-C6-C7 166° | 0.00
- 2: C2-C3-N4-C5 169°; C3-N4-C5-C6 -178°; N4-C5-C6-C7 -63° | 1.24
- 3: C2-C3-N4-C5 15°; C3-N4-C5-C6 -97°; N4-C5-C6-C7 169° | 1.31
- 4: C2-C3-N4-C5 -170°; C3-N4-C5-C6 -171°; N4-C5-C6-C7 -179° | 1.78
- 5: C2-C3-N4-C5 171°; C3-N4-C5-C6 173°; N4-C5-C6-C7 64° | 1.81

### CCOB(O)n1nnc(N(OCc2ccccc2)C(C)(C)C)n1

- 1: C1-C2-O3-B4 -86°; C2-O3-B4-O5 -1°; O3-B4-O5-H29 -180°; O3-B4-N6-N7 -180°; N8-C9-N10-O11 42°; hydrogen bond O5-H···N7 2.30 Å | 0.00
- 2: C1-C2-O3-B4 -116°; C2-O3-B4-O5 -1°; O3-B4-O5-H29 -180°; O3-B4-N6-N7 -179°; N8-C9-N10-O11 163°; hydrogen bond O5-H···N7 2.29 Å | 0.26
- 3: C1-C2-O3-B4 90°; C2-O3-B4-O5 2°; O3-B4-O5-H29 179°; O3-B4-N6-N7 -180°; N8-C9-N10-O11 41°; hydrogen bond O5-H···N7 2.29 Å | 0.48
- 4: C1-C2-O3-B4 -95°; C2-O3-B4-O5 -175°; O3-B4-O5-H29 -178°; O3-B4-N6-N7 17°; N8-C9-N10-O11 -165°; hydrogen bond O5-H···N23 2.26 Å | 1.24
- 5: C1-C2-O3-B4 -178°; C2-O3-B4-O5 179°; O3-B4-O5-H29 -180°; O3-B4-N6-N7 179°; N8-C9-N10-O11 -159°; hydrogen bond O5-H···N7 2.24 Å | 2.08

### CC(=O)CN(C(=O)O)c1ccc(N)cc1

- 1: C1-C2-C4-N5 158°; C2-C4-N5-C6 -69°; C4-N5-C6-O7 -5°; N5-C6-O8-H21 -179°; C4-N5-C9-C10 -63° | 0.00
- 2: C1-C2-C4-N5 31°; C2-C4-N5-C6 -88°; C4-N5-C6-O7 -3°; N5-C6-O8-H21 -178°; C4-N5-C9-C10 130° | 0.77
- 3: C1-C2-C4-N5 -167°; C2-C4-N5-C6 72°; C4-N5-C6-O7 -175°; N5-C6-O8-H21 -179°; C4-N5-C9-C10 49° | 1.21
- 4: C1-C2-C4-N5 167°; C2-C4-N5-C6 -72°; C4-N5-C6-O7 176°; N5-C6-O8-H21 179°; C4-N5-C9-C10 132° | 1.47
- 5: C1-C2-C4-N5 -23°; C2-C4-N5-C6 88°; C4-N5-C6-O7 -176°; N5-C6-O8-H21 179°; C4-N5-C9-C10 29° | 1.50

### Oc1nnns1

conformer: shape; relative energy (kcal/mol)
- 1: H7-O1-C2-N3 0°; 0.00
- 2: H7-O1-C2-N3 180°; 4.11

### O=C(Cc1ccc2ncccc2c1)[C@H]1CC[C@H]2C[C@H]21

conformer: shape | relative energy (kcal/mol)
- 1: O1-C2-C3-C4 -113°; C2-C3-C4-C5 -110°; O1-C2-C14-C15 -31° | 0.00
- 2: O1-C2-C3-C4 119°; C2-C3-C4-C5 -66°; O1-C2-C14-C15 -7° | 0.14
- 3: O1-C2-C3-C4 -87°; C2-C3-C4-C5 -126°; O1-C2-C14-C15 3° | 0.18
- 4: O1-C2-C3-C4 -124°; C2-C3-C4-C5 60°; O1-C2-C14-C15 -126° | 1.26
- 5: O1-C2-C3-C4 -90°; C2-C3-C4-C5 -131°; O1-C2-C14-C15 102° | 1.28